Relaxed molecules: calculated positions (Å); atoms in no particular order

atom	x (Å)	y (Å)	z (Å)
H1	1.36	-0.47	-3.08
C2	-1.15	0.72	1.66
H3	-2.13	3.32	1.74
H4	-0.69	4.12	1.11
H5	0.41	1.92	0.78
H6	-2.37	2.02	-0.44
C7	-1.28	2.01	-0.50
H8	-2.23	0.74	1.79
H9	-0.93	2.88	-1.04
H10	-0.65	-3.97	0.56
C11	0.52	-0.57	-2.41
C12	-1.05	3.23	1.63
H13	-0.89	-0.20	1.13
H14	2.83	-0.85	-1.03
O15	1.02	1.71	-1.80
H16	-0.36	-0.89	-2.97
O17	-0.98	0.82	-1.26
C18	1.36	-3.28	0.83
C19	0.11	-3.29	0.22
H20	1.57	-3.95	1.65
H21	-0.62	3.24	2.63
H22	-0.69	0.69	2.65
C23	-0.16	-2.42	-0.84
H24	3.32	-2.38	0.84
C25	0.24	0.79	-1.81
C26	2.34	-2.40	0.37
C27	2.07	-1.53	-0.68
C28	0.82	-1.54	-1.30
C29	-0.68	1.95	0.90
H30	-1.13	-2.43	-1.31

Bonds of each atom but hydrogen, with their lengths:
C2: H8 1.09, H13 1.09, H22 1.09, C29 1.52
C7: H6 1.09, H9 1.08, O17 1.44, C29 1.52
C11: H1 1.08, H16 1.09, C25 1.51, C28 1.50
C12: H3 1.09, H4 1.09, H21 1.09, C29 1.52
O15: C25 1.21
O17: C7 1.44, C25 1.34
C18: C19 1.39, H20 1.08, C26 1.40
C19: H10 1.07, C18 1.39, C23 1.40
C23: C19 1.40, C28 1.40, H30 1.08
C25: C11 1.51, O15 1.21, O17 1.34
C26: C18 1.40, H24 1.09, C27 1.39
C27: H14 1.08, C26 1.39, C28 1.40
C28: C11 1.50, C23 1.40, C27 1.40
C29: C2 1.52, H5 1.10, C7 1.52, C12 1.52

Double bond: O15=C25
Aromatic bonds: C18:C19, C18:C26, C19:C23, C23:C28, C26:C27, C27:C28

SMILES: CC(C)COC(=O)Cc1ccccc1

Atoms in the order of the SMILES: C2, C29, C12, C7, O17, C25, O15, C11, C28, C27, C26, C18, C19, C23

atom	x (Å)	y (Å)	z (Å)
C1	-0.08	0.61	-0.07
H2	-0.05	-1.55	0.15
C3	0.28	0.91	1.35
H4	-1.67	1.04	2.13
F5	0.62	-0.24	-2.76
H6	1.49	-0.86	-0.37
C7	0.07	-1.11	-1.90
C8	0.41	-0.78	-0.48
H9	-1.16	0.66	-0.19
F10	0.52	-2.33	-2.24
H11	-0.29	1.31	3.34
F12	-1.25	-1.10	-2.13
H13	0.36	1.35	-0.73
C14	-0.60	1.10	2.33
H15	1.34	0.97	1.58

Bonds of each atom but hydrogen, with their lengths:
C1: C3 1.50, C8 1.53, H9 1.09, H13 1.08
C3: C1 1.50, C14 1.33, H15 1.09
F5: C7 1.34
C7: F5 1.34, C8 1.50, F10 1.34, F12 1.34
C8: C1 1.53, H2 1.10, H6 1.09, C7 1.50
F10: C7 1.34
F12: C7 1.34
C14: C3 1.33, H4 1.09, H11 1.08

Double bond: C3=C14

SMILES: C=CCCC(F)(F)F

Atoms in the order of the SMILES: C14, C3, C1, C8, C7, F12, F5, F10

atom	x (Å)	y (Å)	z (Å)
C1	-0.50	1.73	0.72
H2	0.34	1.82	0.05
C3	0.55	-0.95	-0.47
O4	1.23	-0.05	-0.90
C5	-0.58	2.73	1.86
C6	-1.01	0.39	0.97
C7	-1.51	2.86	0.70
H8	-2.54	2.60	0.85
H9	-1.86	0.35	1.65
H10	2.61	-1.85	-2.02
H11	-1.09	-1.69	0.76
H12	1.35	-2.87	-0.01
C13	0.85	-2.39	-0.85
H14	-0.99	2.37	2.80
C15	1.73	-2.49	-2.06
H16	-0.07	-2.95	-1.04
F17	1.02	-2.15	-3.17
C18	-0.58	-0.78	0.47
H19	0.24	3.43	1.95
H20	-1.33	3.66	-0.01
F21	2.13	-3.78	-2.23

Bonds of each atom but hydrogen, with their lengths:
C1: H2 1.08, C5 1.52, C6 1.46, C7 1.52
C3: O4 1.21, C13 1.52, C18 1.48
O4: C3 1.21
C5: C1 1.52, C7 1.49, H14 1.09, H19 1.08
C6: C1 1.46, H9 1.09, C18 1.34
C7: C1 1.52, C5 1.49, H8 1.07, H20 1.08
C13: C3 1.52, H12 1.09, C15 1.50, H16 1.09
C15: H10 1.09, C13 1.50, F17 1.36, F21 1.36
F17: C15 1.36
C18: C3 1.48, C6 1.34, H11 1.08
F21: C15 1.36

Double bonds: C3=O4, C6=C18

SMILES: O=C(/C=C\C1CC1)CC(F)F

Atoms in the order of the SMILES: O4, C3, C18, C6, C1, C5, C7, C13, C15, F21, F17

atom	x (Å)	y (Å)	z (Å)
C1	-0.89	-1.61	0.25
C2	-1.35	-1.11	2.71
C3	-1.00	-0.77	1.33
H4	2.58	1.06	-2.15
H5	-0.77	2.17	-1.89
O6	-1.41	-0.32	3.61
H7	0.28	0.97	-2.66
C8	2.34	1.53	-1.19
H9	2.27	0.76	-0.43
H10	-1.07	-2.67	0.31
S11	-0.64	0.85	0.92
H12	-0.35	-1.38	-1.89
O13	1.14	2.27	-1.29
C14	-0.50	-0.92	-0.93
H15	3.12	2.24	-0.93
O16	-1.62	-2.42	2.86
C17	0.05	1.47	-1.71
C18	-0.34	0.43	-0.71
H19	-1.83	-2.54	3.80

Bonds of each atom but hydrogen, with their lengths:
C1: C3 1.37, H10 1.08, C14 1.42
C2: C3 1.46, O6 1.20, O16 1.35
C3: C1 1.37, C2 1.46, S11 1.71
O6: C2 1.20
C8: H4 1.10, H9 1.08, O13 1.41, H15 1.09
S11: C3 1.71, C18 1.71
O13: C8 1.41, C17 1.42
C14: C1 1.42, H12 1.08, C18 1.38
O16: C2 1.35, H19 0.97
C17: H5 1.09, H7 1.10, O13 1.42, C18 1.49
C18: S11 1.71, C14 1.38, C17 1.49

Double bond: C2=O6
Aromatic bonds: C1:C3, C1:C14, C3:S11, S11:C18, C14:C18

SMILES: COCc1ccc(C(=O)O)s1

Atoms in the order of the SMILES: C8, O13, C17, C18, C14, C1, C3, C2, O6, O16, S11

atom	x (Å)	y (Å)	z (Å)
H1	0.14	-0.31	3.35
H2	-0.63	2.42	-1.99
H3	-1.32	0.09	-1.44
C4	-0.21	-0.17	2.33
H5	-0.11	-2.32	1.86
C6	-0.19	-1.17	0.02
C7	0.37	2.17	-1.66
C8	-0.34	-1.34	1.45
H9	1.12	2.94	-1.72
C10	0.66	0.95	-1.20
C11	-0.32	-0.15	-1.09
O12	-1.49	-0.71	2.04
C13	0.14	-1.59	-1.16
H14	1.67	0.73	-0.87
H15	-0.01	0.80	1.88
H16	0.53	-2.36	-1.80

Bonds of each atom but hydrogen, with their lengths:
C4: H1 1.09, C8 1.47, O12 1.42, H15 1.09
C6: C8 1.45, C11 1.51, C13 1.30
C7: H2 1.08, H9 1.08, C10 1.34
C8: C4 1.47, H5 1.09, C6 1.45, O12 1.44
C10: C7 1.34, C11 1.48, H14 1.09
C11: H3 1.09, C6 1.51, C10 1.48, C13 1.51
O12: C4 1.42, C8 1.44
C13: C6 1.30, C11 1.51, H16 1.07

Double bonds: C6=C13, C7=C10

SMILES: C=C[C@H]1C=C1[C@H]1CO1

Atoms in the order of the SMILES: C7, C10, C11, C13, C6, C8, C4, O12

atom	x (Å)	y (Å)	z (Å)
H1	1.12	-4.13	-0.41
N2	-0.68	-2.34	-0.44
C3	-1.39	-0.07	-0.15
C4	0.20	-4.59	-0.76
C5	1.30	2.37	0.24
H6	-0.52	3.70	1.66
H7	-2.65	-1.76	-0.40
C8	1.09	3.85	0.43
H9	-2.21	0.63	-0.07
O10	-0.01	1.78	0.12
H11	0.00	-5.50	-0.21
C12	-1.64	-1.38	-0.33
H13	0.56	4.24	-0.45
H14	1.87	2.15	-0.66
C15	-0.03	0.45	-0.05
C16	-0.99	-3.67	-0.62
O17	-2.14	-4.06	-0.69
H18	0.28	-2.03	-0.37
H19	1.80	1.93	1.10
H20	0.30	5.09	1.84
O21	0.99	-0.22	-0.12
H22	2.07	4.32	0.46
N23	0.41	4.10	1.69
H24	0.31	-4.85	-1.81

Bonds of each atom but hydrogen, with their lengths:
N2: C12 1.36, C16 1.38, H18 1.01
C3: H9 1.08, C12 1.35, C15 1.46
C4: H1 1.09, H11 1.08, C16 1.51, H24 1.09
C5: C8 1.51, O10 1.44, H14 1.09, H19 1.09
C8: C5 1.51, H13 1.10, H22 1.09, N23 1.45
O10: C5 1.44, C15 1.34
C12: N2 1.36, C3 1.35, H7 1.08
C15: C3 1.46, O10 1.34, O21 1.22
C16: N2 1.38, C4 1.51, O17 1.22
O17: C16 1.22
O21: C15 1.22
N23: H6 1.01, C8 1.45, H20 1.01

Double bonds: C3=C12, C15=O21, C16=O17

SMILES: CC(=O)N/C=C\C(=O)OCCN

Atoms in the order of the SMILES: C4, C16, O17, N2, C12, C3, C15, O21, O10, C5, C8, N23

atom	x (Å)	y (Å)	z (Å)
H1	-0.83	-0.65	0.67
H2	-0.95	3.42	0.04
H3	1.81	1.18	4.13
N4	0.99	0.00	-0.12
H5	1.44	-0.55	-0.83
C6	1.63	0.00	1.10
C7	-0.47	-0.04	-0.17
O8	-0.69	-2.05	-1.51
H9	-2.06	-1.43	-4.41
C10	-1.48	-0.25	-2.58
H11	-2.18	1.32	0.03
C12	-0.43	2.47	-0.05
C13	1.92	0.29	3.52
H14	2.68	-0.27	1.04
H15	-1.05	-3.49	-2.94
H16	0.06	0.61	2.39
C17	-1.14	-2.45	-2.73
C18	-0.91	-0.70	-1.43
Cl19	1.43	-1.07	4.62
H20	0.65	2.48	-0.12
C21	-1.10	1.33	-0.06
H22	2.97	0.13	3.31
C23	1.10	0.32	2.29
H24	-1.75	0.77	-2.79
C25	-1.63	-1.39	-3.42

Bonds of each atom but hydrogen, with their lengths:
N4: H5 1.00, C6 1.38, C7 1.46
C6: N4 1.38, H14 1.09, C23 1.34
C7: H1 1.10, N4 1.46, C18 1.49, C21 1.51
O8: C17 1.36, C18 1.37
C10: C18 1.36, H24 1.08, C25 1.42
C12: H2 1.09, H20 1.08, C21 1.32
C13: H3 1.08, Cl19 1.82, H22 1.08, C23 1.48
C17: O8 1.36, H15 1.06, C25 1.36
C18: C7 1.49, O8 1.37, C10 1.36
Cl19: C13 1.82
C21: C7 1.51, H11 1.08, C12 1.32
C23: C6 1.34, C13 1.48, H16 1.08
C25: H9 1.08, C10 1.42, C17 1.36

Double bonds: C6=C23, C12=C21
Aromatic bonds: O8:C17, O8:C18, C10:C18, C10:C25, C17:C25

SMILES: C=C[C@H](N/C=C/CCl)c1ccco1

Atoms in the order of the SMILES: C12, C21, C7, N4, C6, C23, C13, Cl19, C18, C10, C25, C17, O8

atom	x (Å)	y (Å)	z (Å)
C1	-0.38	1.38	0.65
H2	2.21	0.33	-0.73
O3	1.38	-1.50	-0.96
H4	0.51	-1.86	-1.14
H5	-0.40	1.96	1.56
H6	-1.34	-0.33	1.65
C7	1.21	-0.11	-0.74
H8	1.08	-0.08	1.45
C9	0.52	0.18	0.56
H10	0.65	0.35	-1.56
H11	-0.52	1.95	-0.26
H12	-1.94	-1.80	-0.48
C13	-0.97	0.00	0.69
S14	-1.99	-0.48	-0.69

Bonds of each atom but hydrogen, with their lengths:
C1: H5 1.08, C9 1.50, H11 1.08, C13 1.50
O3: H4 0.96, C7 1.42
C7: H2 1.09, O3 1.42, C9 1.50, H10 1.09
C9: C1 1.50, C7 1.50, H8 1.08, C13 1.51
C13: C1 1.50, H6 1.08, C9 1.51, S14 1.78
S14: H12 1.34, C13 1.78

SMILES: OC[C@H]1C[C@H]1S

Atoms in the order of the SMILES: O3, C7, C9, C1, C13, S14